Calculated conformers of NS(=O)(=O)c1cc(F)nnn1 (gas phase, atoms numbered as in the SMILES, hydrogens last, ±0.004 eV):

conformer  shape                                relative energy (eV)
1          H12-N1-S2-O3 41°; N1-S2-C5-C6 142°   0.000
2          H12-N1-S2-O3 -10°; N1-S2-C5-C6 128°  0.046
3          H12-N1-S2-O3 -132°; N1-S2-C5-C6 0°   0.167

14
NS(=O)(=O)c1cc(F)nnn1 conformer 1, 0.000 eV
N -2.046 -1.543 0.300
S -1.702 -0.000 -0.024
O -1.989 0.231 -1.398
O -2.246 0.793 1.019
C 0.073 0.146 0.129
C 0.790 0.942 -0.734
C 2.137 0.968 -0.428
F 2.962 1.688 -1.159
N 2.688 0.303 0.564
N 1.921 -0.453 1.339
N 0.624 -0.536 1.136
H -1.763 -2.189 -0.421
H -1.797 -1.826 1.238
H 0.347 1.476 -1.560

14
NS(=O)(=O)c1cc(F)nnn1 conformer 2, 0.046 eV
N 2.400 0.386 0.300
S 1.002 0.836 0.975
O 0.862 0.122 2.201
O 0.852 2.246 0.886
C -0.207 0.140 -0.134
C -1.226 -0.645 0.348
C -2.094 -1.051 -0.650
F -3.130 -1.807 -0.347
N -1.966 -0.738 -1.918
N -0.941 0.023 -2.296
N -0.068 0.467 -1.423
H 2.983 -0.168 0.907
H 2.863 1.104 -0.234
H -1.330 -0.914 1.387

14
NS(=O)(=O)c1cc(F)nnn1 conformer 3, 0.167 eV
N 1.068 0.511 -1.901
S 0.442 1.473 -0.736
O 1.516 2.122 -0.070
O -0.670 2.168 -1.284
C -0.222 0.278 0.415
C -0.155 -1.082 0.234
C -0.747 -1.784 1.270
F -0.762 -3.101 1.237
N -1.314 -1.230 2.314
N -1.333 0.099 2.407
N -0.798 0.853 1.478
H 0.598 0.642 -2.785
H 2.072 0.604 -1.962
H 0.306 -1.553 -0.618